Computed enthalpies of homolysis of CC(=O)COC(=O)O (isolated molecules, 298.15 K, ±0.02 eV):

{"bond": "C-C", "radicals_formed": "acetyl radical (C[C]=O) + [CH2]OC(=O)O", "enthalpy_of_homolysis_ev": 3.547}
{"bond": "C-O", "radicals_formed": "[CH2]C(C)=O + [O]C(=O)O", "enthalpy_of_homolysis_ev": 3.561}
{"bond": "C-C", "radicals_formed": "methyl radical ([CH3]) + O=[C]COC(=O)O", "enthalpy_of_homolysis_ev": 3.717}
{"bond": "C-H", "radicals_formed": "CC(=O)[CH]OC(=O)O + hydrogen atom ([H])", "enthalpy_of_homolysis_ev": 4.002}
{"bond": "C-H", "radicals_formed": "[CH2]C(=O)COC(=O)O + hydrogen atom ([H])", "enthalpy_of_homolysis_ev": 4.181}
{"bond": "C-O", "radicals_formed": "CC(=O)C[O] + O=[C]O", "enthalpy_of_homolysis_ev": 4.352}
{"bond": "O-H", "radicals_formed": "CC(=O)COC([O])=O + hydrogen atom ([H])", "enthalpy_of_homolysis_ev": 4.816}
{"bond": "C-O", "radicals_formed": "CC(=O)CO[C]=O + hydroxyl radical ([OH])", "enthalpy_of_homolysis_ev": 4.892}